Computed reaction thermochemistry (gas phase, 298.15 K, machine-learned potential, ±0.03 eV):

reaction,type,ΔH (eV)
Clc1nccc(-c2ccco2)n1 + chlorine (ClCl) -> Clc1ncc(Cl)c(-c2ccco2)n1 + hydrogen chloride (Cl),chlorination of the aromatic ring,-1.013
CCNC(=O)C(N)C(F)(F)F + water (O) -> ethylamine (CCN) + NC(C(=O)O)C(F)(F)F,hydrolysis of the C(=O)-N bond,0.406
O=S(=O)(CCl)NCC(F)(F)F + chlorine (ClCl) -> O=S(=O)(NCC(F)(F)F)C(Cl)Cl + hydrogen chloride (Cl),chlorination of a saturated carbon,-0.963
O=C(O)c1ccc(-c2ccccc2)s1 + methane (C) -> Cc1ccc(-c2ccccc2)s1 + formic acid (O=CO),exchange of groups with methane,0.422
O=C(O)c1cccc(C=CCC(F)(F)F)c1 + nitric acid (O[N+](=O)[O-]) -> O=C(O)c1ccc([N+](=O)[O-])c(C=CCC(F)(F)F)c1 + water (O),nitration of the aromatic ring with nitric acid,-1.104
N=C(Cc1cccs1)c1ccc([N+](=O)[O-])cc1 + nitric acid (O[N+](=O)[O-]) -> N=C(Cc1cccs1)c1ccc([N+](=O)[O-])c([N+](=O)[O-])c1 + water (O),nitration of the aromatic ring with nitric acid,-0.836
O=S(=O)(CBr)NCO + ammonia (N) -> NCS(=O)(=O)NCO + hydrogen bromide (Br),exchange of bromine for amino,-0.112
O=C(CCO)Nc1cccc(O)c1 + chlorine (ClCl) -> O=C(CCO)Nc1ccc(Cl)c(O)c1 + hydrogen chloride (Cl),chlorination of the aromatic ring,-1.265
N#CC1CC(Cl)CCC1F + water (O) -> NC(=O)C1CC(Cl)CCC1F,addition of water to the C≡N bond,-0.844
[N-]=[N+]=CC1CCCO1 + chlorine (ClCl) -> [N-]=[N+]=CC1CC(Cl)CO1 + hydrogen chloride (Cl),chlorination of a saturated carbon,-1.309
NC(=O)N1CCCCC1=O + chlorine (ClCl) -> NC(=O)N1C(=O)CCCC1Cl + hydrogen chloride (Cl),chlorination of a saturated carbon,-1.331
Oc1ccc(C(F)(F)F)cn1 + nitric acid (O[N+](=O)[O-]) -> O=[N+]([O-])c1cc(C(F)(F)F)cnc1O + water (O),nitration of the aromatic ring with nitric acid,-1.088